Heats of reaction (calculated, gas phase, 298.15 K, ±0.03 eV)

reaction: reaction enthalpy (eV)
- COC(CCC#N)(OC)C1CC1 + C -> CC1CC1 + COC(CCC#N)OC: 0.286
- CCS(=O)(=O)NC + C -> CC + CNS(C)(=O)=O: 0.162
- CCC(=O)N(C)CC(N)=O + C -> CC + CC(=O)N(C)CC(N)=O: 0.110
- NC(=O)c1cccc(NC(=O)CBr)c1 + O[N+](=O)[O-] -> NC(=O)c1cccc(NC(=O)CBr)c1[N+](=O)[O-] + O: -1.002
- CSc1ccc2ccc(S)nc2c1 + O[N+](=O)[O-] -> CSc1ccc2ccc(S)nc2c1[N+](=O)[O-] + O: -0.953
- ClC1CCCC(Br)O1 + O -> OC1CCCC(Br)O1 + Cl: -0.075